Enthalpies of isomers (computed, isolated molecules, 298.15 K, from a machine-learned potential, ±1.4 kJ/mol)

C4H3F3O2:

isomer	relative enthalpy (kJ/mol)
O=C1C[C@@H]1OC(F)(F)F	130
CC(=O)C(=O)C(F)(F)F	0

C8H20FN5O:

isomer	relative enthalpy (kJ/mol)
CO[C@@]1(NN)CN[C@](F)(N(C)C)N(C)C1	4
CO[C@@]1(NN)CN[C@@](F)(N(C)C)N(C)C1	0